Conformers, computed (isolated molecules, atoms numbered as in the SMILES, hydrogens last, machine-learned potential, ±0.004 eV)

**C=CC[C@H]1C=C[C@H](CN)C=C1**

conformer	shape	relative energy (eV)
1	C1-C2-C3-C4 118°; C2-C3-C4-C5 171°; C6-C7-C8-N9 -61°; C7-C8-N9-H23 58°	0.000
2	C1-C2-C3-C4 122°; C2-C3-C4-C5 -61°; C6-C7-C8-N9 -62°; C7-C8-N9-H23 57°	0.015
3	C1-C2-C3-C4 115°; C2-C3-C4-C5 63°; C6-C7-C8-N9 -62°; C7-C8-N9-H23 58°	0.026
4	C1-C2-C3-C4 9°; C2-C3-C4-C5 70°; C6-C7-C8-N9 -62°; C7-C8-N9-H23 -58°	0.047
5	C1-C2-C3-C4 -117°; C2-C3-C4-C5 65°; C6-C7-C8-N9 174°; C7-C8-N9-H23 63°	0.062

**C=CC[C@H]1C=C[C@@H](CO)C=C1**

conformer	shape	relative energy (eV)
1	C1-C2-C3-C4 115°; C2-C3-C4-C5 -64°; C6-C7-C8-O9 65°; C7-C8-O9-H23 -44°	0.000
2	C1-C2-C3-C4 121°; C2-C3-C4-C5 173°; C6-C7-C8-O9 63°; C7-C8-O9-H23 48°	0.052
3	C1-C2-C3-C4 -110°; C2-C3-C4-C5 176°; C6-C7-C8-O9 63°; C7-C8-O9-H23 49°	0.075
4	C1-C2-C3-C4 118°; C2-C3-C4-C5 -64°; C6-C7-C8-O9 -61°; C7-C8-O9-H23 74°	0.086
5	C1-C2-C3-C4 117°; C2-C3-C4-C5 170°; C6-C7-C8-O9 -64°; C7-C8-O9-H23 174°	0.093

**C=CC[C@H]1C=C[C@H](CO)C=C1**

conformer	shape	relative energy (eV)
1	C1-C2-C3-C4 117°; C2-C3-C4-C5 171°; C6-C7-C8-O9 -62°; C7-C8-O9-H23 -45°	0.000
2	C1-C2-C3-C4 -122°; C2-C3-C4-C5 -64°; C6-C7-C8-O9 -61°; C7-C8-O9-H23 -45°	0.012
3	C1-C2-C3-C4 118°; C2-C3-C4-C5 171°; C6-C7-C8-O9 174°; C7-C8-O9-H23 72°	0.029
4	C1-C2-C3-C4 118°; C2-C3-C4-C5 171°; C6-C7-C8-O9 62°; C7-C8-O9-H23 -74°	0.031
5	C1-C2-C3-C4 118°; C2-C3-C4-C5 170°; C6-C7-C8-O9 64°; C7-C8-O9-H23 -174°	0.032